## Calculated electron affinities of radicals (isolated molecules, 298.15 K, from a machine-learned potential, ±2 kJ/mol)

radical: anion | electron affinity (kJ/mol)
COC(=O)C1CCCC[C]1C(N)=O: COC(=O)C1CCCC[C-]1C(N)=O | 162
COC(=O)[C]1CCCCC1C(N)=O: COC(=O)[C-]1CCCCC1C(N)=O | 190
COC(=O)C1CCCCC1C([NH])=O: COC(=O)C1CCCCC1C([NH-])=O | 291